Geometry and vibrations, calculated (gas phase, Å, at the energy minimum)

CC(=O)Nc1cccc(/C=C\CN(C)C)c1, C13H18N2O

Frequencies (harmonic, cm-1): 31, 36, 45, 51, 64, 87, 116, 125, 187, 231, 257, 264, 273, 304, 339, 359, 390, 407, 437, 447, 478, 515, 534, 546, 614, 629, 669, 682, 713, 755, 797, 825, 878, 912, 929, 949, 966, 998, 1001, 1003, 1012, 1032, 1056, 1057, 1066, 1083, 1109, 1123, 1179, 1188, 1200, 1218, 1257, 1268, 1272, 1301, 1319, 1348, 1359, 1391, 1404, 1440, 1445, 1448, 1469, 1479, 1492, 1497, 1498, 1506, 1510, 1519, 1527, 1577, 1632, 1658, 1688, 1760, 2929, 2938, 2946, 3054, 3064, 3066, 3083, 3115, 3129, 3131, 3144, 3144, 3163, 3168, 3179, 3197, 3256, 3634
Zero-point energy: 182.4 kcal/mol
Entropy at 298.15 K (vibrations below 60 cm^-1 counted as 60): 546.1 J/(mol K)
Rotational constants (GHz): 0.677, 0.336, 0.234

34
CC(=O)Nc1cccc(/C=C\CN(C)C)c1 C13H18N2O
C -0.7081 3.0360 -3.3447
C 0.2421 1.8636 -3.2661
O 1.0702 1.6480 -4.1291
N 0.0605 1.0729 -2.1638
C 0.7302 -0.1122 -1.8075
C 1.7206 -0.7039 -2.5905
C 2.2994 -1.8910 -2.1489
C 1.9155 -2.4820 -0.9550
C 0.9397 -1.8764 -0.1552
C 0.5569 -2.5052 1.1169
C 0.1862 -1.8897 2.2495
C 0.1508 -0.4063 2.4776
N -1.1353 0.2161 2.1580
C -2.2047 -0.3471 2.9631
C -1.0428 1.6478 2.3777
C 0.3449 -0.6981 -0.6007
H -0.1949 3.8618 -3.8270
H -1.0758 3.3506 -2.3698
H -1.5592 2.7547 -3.9635
H -0.6543 1.3633 -1.5199
H 2.0155 -0.2487 -3.5200
H 3.0612 -2.3574 -2.7577
H 2.3753 -3.4057 -0.6299
H 0.6189 -3.5878 1.1335
H -0.0569 -2.5176 3.0979
H 0.4113 -0.2080 3.5305
H 0.9096 0.0752 1.8584
H -2.0294 -0.2090 4.0418
H -3.1452 0.1362 2.7043
H -2.2991 -1.4116 2.7602
H -0.2595 2.0664 1.7453
H -0.8067 1.8963 3.4240
H -1.9897 2.1198 2.1200
H -0.4473 -0.2511 -0.0096

N#Cc1cccc(-c2cccs2)c1, C11H7NS

Frequencies (harmonic, cm-1): 34, 91, 94, 147, 173, 261, 313, 359, 384, 453, 470, 509, 561, 577, 624, 633, 688, 700, 712, 764, 809, 828, 845, 873, 915, 920, 934, 1000, 1010, 1019, 1074, 1102, 1115, 1192, 1193, 1248, 1299, 1306, 1349, 1382, 1449, 1478, 1521, 1574, 1624, 1651, 2281, 3192, 3194, 3205, 3213, 3218, 3228, 3256
Zero-point energy: 91.6 kcal/mol
Entropy at 298.15 K (vibrations below 60 cm^-1 counted as 60): 427.2 J/(mol K)
Rotational constants (GHz): 1.581, 0.420, 0.337

20
N#Cc1cccc(-c2cccs2)c1 C11H7NS
N -3.9983 -0.1131 -2.8217
C -3.0564 0.2387 -2.2469
C -1.8866 0.6765 -1.5400
C -1.5071 2.0178 -1.5923
C -0.3702 2.4224 -0.9057
C 0.3779 1.5047 -0.1811
C -0.0036 0.1598 -0.1121
C 0.7831 -0.7915 0.6767
C 1.5929 -0.5291 1.7533
C 2.2007 -1.6939 2.2884
C 1.8444 -2.8246 1.6098
S 0.7753 -2.4779 0.3217
C -1.1461 -0.2462 -0.8021
H -2.0935 2.7210 -2.1646
H -0.0586 3.4559 -0.9459
H 1.2772 1.8271 0.3242
H 1.7260 0.4607 2.1626
H 2.8643 -1.6942 3.1387
H 2.1542 -3.8388 1.7953
H -1.4756 -1.2754 -0.7581

CC(=O)O/C=C\COO, C5H8O4

Frequencies (harmonic, cm-1): 66, 91, 100, 136, 164, 216, 232, 345, 399, 421, 497, 524, 590, 624, 753, 804, 857, 910, 933, 944, 1011, 1023, 1058, 1070, 1133, 1247, 1269, 1294, 1385, 1407, 1420, 1448, 1480, 1481, 1488, 1711, 1798, 3053, 3067, 3106, 3146, 3186, 3197, 3220, 3655
Zero-point energy: 82.9 kcal/mol
Entropy at 298.15 K (vibrations below 60 cm^-1 counted as 60): 404.7 J/(mol K)
Rotational constants (GHz): 2.358, 1.413, 1.159

17
CC(=O)O/C=C\COO C5H8O4
C -2.4490 -0.5548 -0.6511
C -1.0306 -0.9373 -0.3828
O -0.2675 -1.4171 -1.1813
O -0.6853 -0.6516 0.8944
C 0.6503 -0.8599 1.2315
C 1.5470 0.1098 1.1155
C 1.2492 1.4620 0.5301
O 0.5737 1.4019 -0.7157
O 1.4909 0.7856 -1.6496
H -3.0872 -0.8298 0.1837
H -2.4829 0.5281 -0.7642
H -2.7831 -1.0245 -1.5689
H 0.8662 -1.8472 1.6112
H 2.5548 -0.1073 1.4390
H 0.5586 2.0204 1.1642
H 2.1675 2.0366 0.4161
H 1.1273 -0.1151 -1.6720

CP(C)c1oncc1[C@@H](CO)C(F)(F)c1ncc[nH]1, C11H14F2N3O2P

Frequencies (harmonic, cm-1): 19, 28, 37, 49, 80, 110, 115, 128, 163, 185, 192, 201, 211, 235, 239, 269, 272, 299, 324, 372, 391, 413, 455, 490, 553, 601, 616, 648, 651, 688, 691, 699, 715, 728, 753, 765, 820, 836, 881, 895, 896, 908, 926, 930, 939, 946, 976, 983, 1016, 1071, 1090, 1109, 1124, 1141, 1150, 1179, 1182, 1197, 1207, 1270, 1307, 1316, 1329, 1332, 1368, 1397, 1421, 1422, 1465, 1471, 1476, 1482, 1484, 1501, 1504, 1512, 1513, 1598, 1628, 3033, 3035, 3040, 3043, 3101, 3126, 3130, 3134, 3138, 3270, 3271, 3294, 3598, 3671
Zero-point energy: 157.9 kcal/mol
Entropy at 298.15 K (vibrations below 60 cm^-1 counted as 60): 583.6 J/(mol K)
Rotational constants (GHz): 0.562, 0.246, 0.240

33
CP(C)c1oncc1[C@@H](CO)C(F)(F)c1ncc[nH]1 C11H14F2N3O2P
C 3.4256 2.1482 1.7476
P 2.3717 0.6469 1.6854
C 3.4934 -0.4767 0.7590
C 1.2705 1.1208 0.3198
O 1.7634 1.7995 -0.7394
N 0.7380 2.0235 -1.6581
C -0.3285 1.4813 -1.1354
C -0.0602 0.8873 0.1338
C -0.9712 0.1404 1.0537
C -2.2991 0.8605 1.3395
O -2.9941 1.3124 0.2054
C -1.1319 -1.3064 0.5938
F 0.0975 -1.9159 0.6472
F -1.9100 -1.9732 1.4893
C -1.6640 -1.5427 -0.7872
N -2.7681 -1.0352 -1.2832
C -2.8759 -1.5600 -2.5489
C -1.8191 -2.3885 -2.8048
N -1.0537 -2.3670 -1.6677
H 2.8507 2.9805 2.1497
H 3.8134 2.4192 0.7674
H 4.2563 1.9506 2.4244
H 3.8627 -0.0158 -0.1562
H 4.3364 -0.7289 1.4021
H 2.9617 -1.3955 0.5174
H -1.2649 1.5408 -1.6621
H -0.4633 0.0349 2.0174
H -2.0571 1.7467 1.9240
H -2.9195 0.2090 1.9602
H -3.2201 0.5370 -0.3341
H -3.6980 -1.3084 -3.1936
H -1.5487 -2.9677 -3.6673
H -0.1939 -2.8575 -1.4990

c1ccc2c(c1)CCOCN2, C9H11NO

Frequencies (harmonic, cm-1): 104, 126, 242, 250, 328, 352, 409, 441, 474, 514, 562, 593, 593, 700, 729, 757, 773, 829, 867, 871, 952, 968, 989, 1006, 1054, 1074, 1089, 1122, 1136, 1174, 1178, 1222, 1232, 1284, 1287, 1319, 1340, 1361, 1382, 1404, 1429, 1462, 1468, 1497, 1506, 1519, 1541, 1636, 1656, 2961, 2994, 3033, 3085, 3108, 3119, 3167, 3172, 3192, 3208, 3594
Zero-point energy: 117.8 kcal/mol
Entropy at 298.15 K (vibrations below 60 cm^-1 counted as 60): 377.8 J/(mol K)
Rotational constants (GHz): 2.354, 0.910, 0.692

22
c1ccc2c(c1)CCOCN2 C9H11NO
C -2.7218 -0.0857 -0.7569
C -2.7869 0.4204 0.5353
C -1.6347 0.4966 1.3063
C -0.4104 0.0536 0.8047
C -0.3396 -0.4947 -0.4848
C -1.5035 -0.5380 -1.2506
C 0.9343 -1.1102 -0.9981
C 2.1525 -0.1965 -1.0424
O 2.7162 0.0523 0.2313
C 1.8908 0.8326 1.0508
N 0.7533 0.1146 1.5895
H -3.6101 -0.1401 -1.3693
H -3.7266 0.7694 0.9391
H -1.6765 0.9107 2.3060
H -1.4540 -0.9616 -2.2456
H 0.7556 -1.4821 -2.0086
H 1.1941 -1.9688 -0.3731
H 1.8950 0.7538 -1.5260
H 2.9437 -0.6735 -1.6168
H 2.5083 1.1483 1.8878
H 1.5600 1.7128 0.4813
H 0.5603 0.3861 2.5400

O=[N+]([O-])c1ccc([C@@H]2CC[C@@H]2OC(F)(F)F)cc1, C11H10F3NO3

Frequencies (harmonic, cm-1): 23, 32, 46, 62, 72, 104, 136, 174, 199, 264, 284, 308, 349, 391, 419, 426, 448, 482, 528, 551, 583, 627, 638, 664, 683, 700, 718, 763, 783, 790, 850, 868, 870, 897, 924, 943, 985, 992, 997, 1012, 1035, 1066, 1122, 1129, 1136, 1146, 1183, 1192, 1205, 1227, 1246, 1265, 1271, 1279, 1290, 1321, 1328, 1346, 1375, 1387, 1423, 1448, 1491, 1512, 1538, 1584, 1650, 1655, 3084, 3086, 3090, 3100, 3139, 3152, 3195, 3201, 3234, 3236
Zero-point energy: 128.6 kcal/mol
Entropy at 298.15 K (vibrations below 60 cm^-1 counted as 60): 523.5 J/(mol K)
Rotational constants (GHz): 0.699, 0.245, 0.206

28
O=[N+]([O-])c1ccc([C@@H]2CC[C@@H]2OC(F)(F)F)cc1 C11H10F3NO3
O -3.4461 -1.8928 -3.1935
N -2.7704 -0.8765 -3.2559
O -2.6615 -0.1711 -4.2485
C -2.0350 -0.4741 -2.0516
C -2.0990 -1.2790 -0.9254
C -1.3981 -0.8868 0.2049
C -0.6449 0.2903 0.2212
C 0.1229 0.6335 1.4663
C 0.6172 2.0975 1.5942
C 1.9896 1.6677 1.0240
C 1.6297 0.2383 1.4091
O 2.0346 -0.7446 0.4577
C 2.1576 -1.9868 0.9394
F 1.0592 -2.3952 1.5928
F 3.1718 -2.1013 1.8055
F 2.3769 -2.8105 -0.0659
C -0.6121 1.0774 -0.9314
C -1.3031 0.7008 -2.0753
H -2.6852 -2.1837 -0.9460
H -1.4338 -1.5046 1.0911
H -0.4034 0.2320 2.3300
H 0.6877 2.3957 2.6375
H 0.0604 2.8542 1.0483
H 2.0241 1.7617 -0.0594
H 2.8920 2.0909 1.4557
H 1.9994 -0.0308 2.3973
H -0.0477 1.9985 -0.9495
H -1.2828 1.2991 -2.9724